Cup cut from zinc oxide, Zn19O19, heated, 1.5 ps at each temperature, computed:

temperature (K),bonds left from before heating,pieces,outcome
300,100%,1,bends but holds
700,98%,1,bends but holds
1100,91%,1,bends but holds
1600,74%,1,rearranges
2200,60%,1,loses its order

Relaxed (Å):
O (-4.79, -0.78, 3.96); O (-4.07, 2.60, 4.71); O (-3.72, 1.01, 6.66); Zn (-3.48, -1.89, 3.69); Zn (-4.44, 0.78, 4.74); Zn (-2.77, 3.52, 3.80); Zn (-2.69, 2.46, 6.26); O (-2.17, -3.03, 3.39); O (-1.40, 4.04, 2.74); O (-1.49, 3.62, 5.57); Zn (-0.54, -2.65, 2.93); Zn (-0.09, 3.45, 1.58); Zn (-0.14, 3.56, 4.35); O (2.90, -3.88, -0.33); O (1.12, -2.29, 2.43); O (1.21, 3.13, 3.20); Zn (2.15, -2.94, 1.01); Zn (4.57, -3.38, 0.04); Zn (2.67, -1.50, 3.33); Zn (1.51, 2.42, 0.26); Zn (2.46, 1.82, 2.92); O (3.79, -1.89, 1.72); O (6.27, -2.91, 0.49); O (3.17, -1.70, 5.21); O (3.45, 0.33, 3.46); O (2.91, 1.51, 1.00); Zn (5.76, -1.95, 2.20); Zn (6.90, -1.31, -0.18); Zn (4.70, -0.50, 4.86); Zn (4.10, 0.12, 1.44); O (6.17, -1.38, 3.90); O (5.98, -0.10, 1.07); O (5.97, 0.72, 5.62); Zn (7.70, 0.84, 1.42); Zn (5.85, 2.31, 6.45); O (7.97, 0.18, -0.39); O (8.25, 1.25, 3.06); Zn (7.17, 0.26, 4.14)

Starfish cut from germanium, Ge23H24, heated, 1.5 ps at each temperature:

temperature (K)  bonds left from before heating  pieces  outcome
300              100%                            1       holds its shape
700              100%                            1       holds its shape
1100             100%                            1       holds its shape
1600             100%                            1       holds its shape
2200             84%                             3       loses a piece

Pieces at the end of 2200 K: Ge23H21, H2 and H